Calculated enthalpies of isomers of C12H13NO3 (gas phase, 298.15 K, machine-learned potential, ±0.3 kcal/mol)

isomer: relative enthalpy (kcal/mol)
- CC(=O)Nc1cccc(/C=C/CC(=O)O)c1: 0.0
- CC(=O)Nc1cccc(/C=C\CC(=O)O)c1: 0.1